# Proton affinity by substituent, calculated (isolated molecules, 298.15 K, ±0.5 kcal/mol)

substituent,molecule,product,proton affinity (kcal/mol)
formyl,CCc1cc(C=O)ccn1,CCc1cc(C=O)cc[nH+]1,221.9
chloro,CCc1cc(Cl)ccn1,CCc1cc(Cl)cc[nH+]1,223.9
methoxycarbonyl,CCc1cc(C(=O)OC)ccn1,CCc1cc(C(=O)OC)cc[nH+]1,226.0
ethynyl,C#Cc1ccnc(CC)c1,C#Cc1cc[nH+]c(CC)c1,226.8
mercapto,CCc1cc(S)ccn1,CCc1cc(S)cc[nH+]1,229.3
methyl,CCc1cc(C)ccn1,CCc1cc(C)cc[nH+]1,231.1
isopropyl,CCc1cc(C(C)C)ccn1,CCc1cc(C(C)C)cc[nH+]1,232.5
phenyl,CCc1cc(-c2ccccc2)ccn1,CCc1cc(-c2ccccc2)cc[nH+]1,232.6
cyclopropyl,CCc1cc(C2CC2)ccn1,CCc1cc(C2CC2)cc[nH+]1,233.8
methoxy,CCc1cc(OC)ccn1,CCc1cc(OC)cc[nH+]1,234.0
acetamido,CCc1cc(NC(C)=O)ccn1,CCc1cc(NC(C)=O)cc[nH+]1,234.6
dimethylamino,CCc1cc(N(C)C)ccn1,CCc1cc(N(C)C)cc[nH+]1,243.7